**Reaction thermochemistry (computed, gas phase, 298.15 K, machine-learned potential, ±3 kJ/mol)**

reaction	heat of reaction (kJ/mol)
NC(=O)CSCC1CC1 + ClCl -> NC(=O)C(Cl)SCC1CC1 + Cl	-106
NC(=O)CSCC1CC1 + C -> CC1CC1 + CSCC(N)=O	19
NC(=O)CSCC=O + OO -> NC(=O)CS(=O)CC=O + O	-212
NC(=O)CSCC=O + ClCl -> NC(=O)C(Cl)SCC=O + Cl	-104
NC(=O)CSCF + ClCl -> NC(=O)CSC(F)Cl + Cl	-114
NC(=O)CSCF + O -> N + O=C(O)CSCF	10
NC(=O)CSCc1ccccc1 + O[N+](=O)[O-] -> NC(=O)CSCc1ccccc1[N+](=O)[O-] + O	-119
NC(=O)CSCc1ccccc1 + OO -> NC(=O)CS(=O)Cc1ccccc1 + O	-229
NCCSCC(=O)O + ClCl -> NCCSC(Cl)C(=O)O + Cl	-101
NCCSCC(=O)O + CO -> COC(=O)CSCCN + O	-21
NCCSCC(N)=O + C -> CCSCCN + NC=O	41
NCCSCC(N)=O + ClCl -> NCC(Cl)SCC(N)=O + Cl	-120